Computed enthalpies of homolysis (isolated molecules, 298.15 K, ±0.5 kcal/mol)

**CC(=O)CC1C2C(C)C12**

bond: radicals formed | enthalpy of homolysis (kcal/mol)
- C-C: methyl radical, [CH3] + CC1C2C(C[C]=O)C12 | 84.3
- C-C: acetyl radical, C[C]=O + [CH2]C1C2C(C)C12 | 80.1
- C-C: [CH2]C(C)=O + CC1C2[CH]C12 | 84.3
- C-C: CC(=O)CC1C2[CH]C21 + methyl radical, [CH3] | 90.0
- C-H: [CH2]C(=O)CC1C2C(C)C12 + hydrogen atom, [H] | 96.3
- C-H: CC(=O)[CH]C1C2C(C)C12 + hydrogen atom, [H] | 90.3
- C-H: CC(=O)C[C]1C2C(C)C12 + hydrogen atom, [H] | 98.6
- C-H: CC(=O)CC1[C]2C(C)C21 + hydrogen atom, [H] | 112.7
- C-H: C[C]1C2C(CC(C)=O)C12 + hydrogen atom, [H] | 98.0
- C-H: [CH2]C1C2C(CC(C)=O)C12 + hydrogen atom, [H] | 99.0

**CS(=O)(=O)c1cc(F)cc(C(N)=O)c1**

- C-S: methyl radical, [CH3] + NC(=O)c1cc(F)cc([S](=O)=O)c1 | 72.5
- C-S: C[S](=O)=O + NC(=O)c1c[c]cc(F)c1 | 82.5
- C-F: CS(=O)(=O)c1c[c]cc(C(N)=O)c1 + fluorine atom, [F] | 125.8
- C-C: CS(=O)(=O)c1c[c]cc(F)c1 + N[C]=O | 100.9
- C-N: CS(=O)(=O)c1cc(F)cc([C]=O)c1 + amino radical, [NH2] | 100.1
- C-H: [CH2]S(=O)(=O)c1cc(F)cc(C(N)=O)c1 + hydrogen atom, [H] | 104.4
- C-H: CS(=O)(=O)c1[c]c(F)cc(C(N)=O)c1 + hydrogen atom, [H] | 117.2
- C-H: CS(=O)(=O)c1cc(F)[c]c(C(N)=O)c1 + hydrogen atom, [H] | 115.0
- N-H: CS(=O)(=O)c1cc(F)cc(C([NH])=O)c1 + hydrogen atom, [H] | 111.7
- C-H: CS(=O)(=O)c1[c]c(C(N)=O)cc(F)c1 + hydrogen atom, [H] | 113.9

**CC(C)c1ccc(OO)cc1**

- C-C: methyl radical, [CH3] + C[CH]c1ccc(OO)cc1 | 76.4
- C-C: isopropyl radical, C[CH]C + OOc1cc[c]cc1 | 101.4
- C-O: CC(C)c1cc[c]cc1 + [O]O | 83.3
- O-O: CC(C)c1ccc([O])cc1 + hydroxyl radical, [OH] | 21.3
- C-H: [CH2]C(C)c1ccc(OO)cc1 + hydrogen atom, [H] | 101.5
- C-H: C[C](C)c1ccc(OO)cc1 + hydrogen atom, [H] | 86.7
- C-H: CC(C)c1[c]cc(OO)cc1 + hydrogen atom, [H] | 112.5
- C-H: CC(C)c1c[c]c(OO)cc1 + hydrogen atom, [H] | 114.1
- O-H: CC(C)c1ccc(O[O])cc1 + hydrogen atom, [H] | 85.5